Calculated tautomers (gas phase, 298.15 K, from a machine-learned potential, ±0.7 kcal/mol):

tautomer A,tautomer B,ΔH (A to B) (kcal/mol),ΔG (A to B) (kcal/mol),B at equilibrium (%)
COC(=O)c1cccc(C(O)=CC(=O)O)c1,COC(=O)c1cccc(C(=O)CC(=O)O)c1,2.8,2.0,3
COC(=O)c1cccc(C(=O)C=C(O)O)c1,COC(=O)c1cccc(C(=O)CC(=O)O)c1,-3.7,-4.6,>99
COC(=O)c1cccc(C(O)=CC(C)(C)C)c1,COC(=O)c1cccc(C(=O)CC(C)(C)C)c1,-12.4,-12.1,>99
COC(=O)c1cccc(C(O)=CC(F)(F)F)c1,COC(=O)c1cccc(C(=O)CC(F)(F)F)c1,-8.8,-8.9,>99
COC(=O)c1cccc(C(O)=CC2CC2)c1,COC(=O)c1cccc(C(=O)CC2CC2)c1,-8.7,-8.9,>99
COC(=O)c1cccc(C(O)=CC=O)c1,COC(=O)c1cccc(C(=O)CC=O)c1,4.2,3.1,<1
COC(=O)c1cccc(C(=O)C=CO)c1,COC(=O)c1cccc(C(=O)CC=O)c1,4.9,3.8,<1
COC(=O)c1cccc(C(O)=CCl)c1,COC(=O)c1cccc(C(=O)CCl)c1,-6.0,-6.2,>99
COC(=O)c1cccc(C(O)=CS(C)(=O)=O)c1,COC(=O)c1cccc(C(=O)CS(C)(=O)=O)c1,-3.5,-3.8,>99
COC(=O)c1cccc(C(O)=CSC)c1,COC(=O)c1cccc(C(=O)CSC)c1,-6.2,-6.2,>99